**Computed conformers (gas phase, atoms numbered as in the SMILES, hydrogens last, ±0.004 eV)**

CP(C)N1[C@@H](Cl)CC[C@H]2CCC[C@@H]21:

conformer: shape, energy above the lowest (eV)
1: C1-P2-N4-C5 -41°; P2 on N4 equatorial; Cl6 on C5 axial; C10 on C9 equatorial; C12 on C13 equatorial, 0.000
2: C1-P2-N4-C5 150°; P2 on N4 equatorial; Cl6 on C5 axial; C10 on C9 equatorial; C12 on C13 equatorial, 0.006
3: C1-P2-N4-C5 31°; P2 on N4 equatorial; Cl6 on C5 axial; C10 on C9 equatorial; C12 on C13 equatorial, 0.091

CP(C)N1[C@@H]2CCC[C@H]2CC[C@@H]1Cl:

1: C1-P2-N4-C5 143°, 0.000
2: C1-P2-N4-C5 -35°, 0.036
3: C1-P2-N4-C5 149°; P2 on N4 equatorial; C6 on C5 equatorial; C8 on C9 equatorial; Cl13 on C12 equatorial, 0.160
4: C1-P2-N4-C5 -27°; P2 on N4 equatorial; C6 on C5 equatorial; C8 on C9 equatorial; Cl13 on C12 equatorial, 0.234

CP(C)[N@@]1[C@@H]2[C@@H](C(=O)Oc3cccc4ccccc34)SCC[C@@H]21:

1: C1-P2-N4-C5 92°; C5-C6-C7-O8 32°; C6-C7-O9-C10 -174°; C7-O9-C10-C11 -102°, 0.000
2: C1-P2-N4-C5 96°; C5-C6-C7-O8 35°; C6-C7-O9-C10 -172°; C7-O9-C10-C11 93°, 0.043
3: C1-P2-N4-C5 82°; C5-C6-C7-O8 3°; C6-C7-O9-C10 -177°; C7-O9-C10-C11 -95°, 0.073
4: C1-P2-N4-C5 -162°; C5-C6-C7-O8 31°; C6-C7-O9-C10 -176°; C7-O9-C10-C11 -100°, 0.073
5: C1-P2-N4-C5 85°; C5-C6-C7-O8 11°; C6-C7-O9-C10 -176°; C7-O9-C10-C11 -55°, 0.086